## Bonds broken and formed, computed (isolated molecules, 298.15 K, bond dissociation enthalpies in kJ/mol, ±1.8 kJ/mol)

ClC1C=C1 + OO -> OC1=CC1Cl + O; broken C-H in ClC1C=C1 460.6, O-O in OO 209.5; formed C-O in OC1=CC1Cl 452.5, H-O in O 496.4; ΔH 670.1 - 948.9 = -278.8 kJ/mol

ClCC1=CC1 + CCl -> C + ClC(Cl)C1=CC1; broken H-C in ClCC1=CC1 345.5, C-Cl in CCl 349.7; formed H-C in C 438.0, C-Cl in ClC(Cl)C1=CC1 261.2; ΔH 695.2 - 699.2 = -4.0 kJ/mol